Computed bond lengths and angles (gas phase, atoms numbered as in the SMILES, hydrogens last):

**C#CCc1cccc(S(=O)(=O)OC)c1**

| bond | length (Å) |
| --- | --- |
| C1#C2 | 1.205 |
| C2-C3 | 1.460 |
| C3-C4 | 1.514 |
| C4:C5 | 1.395 |
| C5:C6 | 1.390 |
| C6:C7 | 1.390 |
| C7:C8 | 1.389 |
| C8-S9 | 1.757 |
| S9=O10 | 1.424 |
| S9=O11 | 1.418 |
| S9-O12 | 1.581 |
| O12-C13 | 1.439 |
| C8:C14 | 1.391 |
| C14:C4 | 1.390 |

| angle | value (degrees) |
| --- | --- |
| C1-C2-C3 | 179.3 |
| C2-C3-C4 | 114.0 |
| C3-C4-C5 | 121.9 |
| C3-C4-C14 | 119.1 |
| C5-C4-C14 | 119.0 |
| C4-C5-C6 | 120.9 |
| C5-C6-C7 | 120.4 |
| C6-C7-C8 | 118.5 |
| C7-C8-S9 | 119.8 |
| C7-C8-C14 | 121.6 |
| S9-C8-C14 | 118.6 |
| C8-S9-O10 | 108.3 |
| C8-S9-O11 | 109.1 |
| C8-S9-O12 | 102.4 |

**C=CCOS(=O)(=O)c1ccccc1**

| bond | length (Å) |
| --- | --- |
| C1=C2 | 1.330 |
| C2-C3 | 1.488 |
| C3-O4 | 1.451 |
| O4-S5 | 1.581 |
| S5=O6 | 1.418 |
| S5=O7 | 1.425 |
| S5-C8 | 1.757 |
| C8:C9 | 1.390 |
| C9:C10 | 1.391 |
| C10:C11 | 1.390 |
| C11:C12 | 1.393 |
| C12:C13 | 1.387 |
| C13:C8 | 1.393 |

| angle | value (degrees) |
| --- | --- |
| C1-C2-C3 | 122.9 |
| C2-C3-O4 | 107.1 |
| C3-O4-S5 | 116.9 |
| O4-S5-O6 | 104.7 |
| O4-S5-O7 | 109.0 |
| O4-S5-C8 | 102.4 |
| O6-S5-O7 | 121.7 |
| O6-S5-C8 | 109.2 |
| O7-S5-C8 | 108.2 |
| S5-C8-C9 | 119.6 |
| S5-C8-C13 | 118.8 |
| C9-C8-C13 | 121.5 |
| C8-C9-C10 | 119.0 |
| C9-C10-C11 | 120.0 |

**C=Cc1cccc(S(=O)(=O)OC)c1**

| bond | length (Å) |
| --- | --- |
| C1=C2 | 1.336 |
| C2-C3 | 1.468 |
| C3:C4 | 1.396 |
| C4:C5 | 1.393 |
| C5:C6 | 1.385 |
| C6:C7 | 1.395 |
| C7-S8 | 1.758 |
| S8=O9 | 1.425 |
| S8=O10 | 1.418 |
| S8-O11 | 1.580 |
| O11-C12 | 1.439 |
| C7:C13 | 1.385 |
| C13:C3 | 1.400 |

| angle | value (degrees) |
| --- | --- |
| C1-C2-C3 | 126.3 |
| C2-C3-C4 | 119.3 |
| C2-C3-C13 | 122.5 |
| C4-C3-C13 | 118.2 |
| C3-C4-C5 | 121.5 |
| C4-C5-C6 | 120.2 |
| C5-C6-C7 | 118.4 |
| C6-C7-S8 | 118.8 |
| C6-C7-C13 | 121.9 |
| S8-C7-C13 | 119.3 |
| C7-S8-O9 | 108.3 |
| C7-S8-O10 | 109.2 |
| C7-S8-O11 | 102.4 |
| O9-S8-O10 | 121.8 |

**CC(=O)NCOS(=O)(=O)c1ccccc1**

| bond | length (Å) |
| --- | --- |
| C1-C2 | 1.504 |
| C2=O3 | 1.213 |
| C2-N4 | 1.378 |
| N4-C5 | 1.415 |
| C5-O6 | 1.460 |
| O6-S7 | 1.575 |
| S7=O8 | 1.417 |
| S7=O9 | 1.430 |
| S7-C10 | 1.761 |
| C10:C11 | 1.391 |
| C11:C12 | 1.391 |
| C12:C13 | 1.391 |
| C13:C14 | 1.393 |
| C14:C15 | 1.389 |
| C15:C10 | 1.392 |

| angle | value (degrees) |
| --- | --- |
| C1-C2-O3 | 123.7 |
| C1-C2-N4 | 114.7 |
| O3-C2-N4 | 121.6 |
| C2-N4-C5 | 120.6 |
| N4-C5-O6 | 113.8 |
| C5-O6-S7 | 117.5 |
| O6-S7-O8 | 105.7 |
| O6-S7-O9 | 108.9 |
| O6-S7-C10 | 102.7 |
| O8-S7-O9 | 121.2 |
| O8-S7-C10 | 108.9 |
| O9-S7-C10 | 108.0 |
| S7-C10-C11 | 118.6 |
| S7-C10-C15 | 119.8 |